**Electron affinities of radicals (computed, isolated molecules, 298.15 K, ±2 kJ/mol)**

radical: anion; electron affinity (kJ/mol)
- [O]Cc1nc(C=O)cs1: O=Cc1csc(C[O-])n1; 276
- O=Cc1csc([S])n1: O=Cc1csc([S-])n1; 303